## Bond dissociation enthalpies, calculated (isolated molecules, 298.15 K, ±2 kJ/mol)

### CC(CN)CBr

bond	radicals formed	bond dissociation enthalpy (kJ/mol)
C-Br	[CH2]C(C)CN + [Br]	303
C-C	C[CH]CBr + [CH2]N	329
C-N	[CH2]C(C)CBr + [NH2]	362
C-C	[CH3] + NC[CH]CBr	362
C-C	C[CH]CN + [CH2]Br	377
C-H	C[C](CN)CBr + [H]	388
C-H	CC([CH]N)CBr + [H]	388
C-H	CC([CH]Br)CN + [H]	415
N-H	CC(C[NH])CBr + [H]	416
C-H	[CH2]C(CN)CBr + [H]	428

### Nc1cccnc1S

bond	radicals formed	bond dissociation enthalpy (kJ/mol)
S-H	Nc1cccnc1[S] + [H]	334
C-S	Nc1[c]nccc1 + [SH]	355
N-H	[NH]c1cccnc1S + [H]	376
C-N	[NH2] + Sc1[c]cccn1	441
C-H	Nc1cc[c]nc1S + [H]	456
C-H	Nc1[c]ccnc1S + [H]	472
C-H	Nc1c[c]cnc1S + [H]	475

### N#Cc1cccc(F)c1

bond	radicals formed	bond dissociation enthalpy (kJ/mol)
C-H	N#Cc1c[c]cc(F)c1 + [H]	476
C-H	N#Cc1[c]ccc(F)c1 + [H]	483
C-H	N#Cc1cc[c]c(F)c1 + [H]	484
C-H	N#Cc1[c]c(F)ccc1 + [H]	491
C-F	N#Cc1c[c]ccc1 + [F]	527
C-C	[C]#N + Fc1c[c]ccc1	555

### CCC=CC1CC1

bond	radicals formed	bond dissociation enthalpy (kJ/mol)
C-C	[CH3] + [CH2]C=CC1CC1	305
C-H	C[CH]C=CC1CC1 + [H]	352
C-H	CCC=C[C]1CC1 + [H]	396
C-C	[CH2]C + [CH]=CC1CC1	416
C-H	[CH2]CC=CC1CC1 + [H]	425
C-H	CCC=[C]C1CC1 + [H]	447
C-H	CCC=CC1[CH]C1 + [H]	452
C-H	CC[C]=CC1CC1 + [H]	453
C-C	[CH]=CCC + [CH]1CC1	461

### COCC(N)CC#N

bond	radicals formed	bond dissociation enthalpy (kJ/mol)
C-C	COC[CH]N + [CH2]C#N	324
C-C	[CH2]OC + N#CC[CH]N	340
C-O	[CH3] + N#CCC(N)C[O]	353
C-O	C[O] + [CH2]C(N)CC#N	365
C-N	COC[CH]CC#N + [NH2]	373
C-H	COC[C](N)CC#N + [H]	388
C-H	COCC(N)[CH]C#N + [H]	393
C-H	CO[CH]C(N)CC#N + [H]	401
C-H	[CH2]OCC(N)CC#N + [H]	405
N-H	COCC([NH])CC#N + [H]	425
C-C	[CH2]C(N)COC + [C]#N	510

### NCCOC(=O)NCN

bond	radicals formed	bond dissociation enthalpy (kJ/mol)
C-C	[CH2]N + [CH2]OC(=O)NCN	345
C-N	[CH2]NC(=O)OCCN + [NH2]	349
C-N	[NH2] + [CH2]COC(=O)NCN	363
C-H	N[CH]COC(=O)NCN + [H]	376
C-O	[CH2]CN + NCNC([O])=O	379
C-N	[NH]C(=O)OCCN + [CH2]N	388
C-H	N[CH]NC(=O)OCCN + [H]	395
C-H	NC[CH]OC(=O)NCN + [H]	410
C-O	NCC[O] + NCN[C]=O	415
N-H	[NH]CCOC(=O)NCN + [H]	421
C-N	NCCO[C]=O + [NH]CN	425
N-H	[NH]CNC(=O)OCCN + [H]	428
N-H	NCCOC(=O)[N]CN + [H]	453

### ONC1CCCSCC1

bond	radicals formed	bond dissociation enthalpy (kJ/mol)
N-O	[OH] + [NH]C1CCCSCC1	265
C-N	[NH]O + [CH]1CCCSCC1	286
O-H	[O]NC1CCCSCC1 + [H]	314
N-H	O[N]C1CCCSCC1 + [H]	341
C-H	ONC1C[CH]SCCC1 + [H]	383
C-H	ON[C]1CCCSCC1 + [H]	384
C-H	ONC1CC[CH]SCC1 + [H]	386
C-H	ONC1C[CH]CSCC1 + [H]	404
C-H	ONC1[CH]CSCCC1 + [H]	406
C-H	ONC1[CH]CCSCC1 + [H]	410

### O=C(CF)NCC1CC1

bond	radicals formed	bond dissociation enthalpy (kJ/mol)
C-C	O=[C]NCC1CC1 + [CH2]F	373
C-H	O=C(CF)N[CH]C1CC1 + [H]	388
C-C	[CH2]NC(=O)CF + [CH]1CC1	388
C-H	O=C([CH]F)NCC1CC1 + [H]	401
C-N	[NH]C(=O)CF + [CH2]C1CC1	410
C-N	O=[C]CF + [NH]CC1CC1	421
C-H	O=C(CF)NC[C]1CC1 + [H]	447
C-H	O=C(CF)NCC1[CH]C1 + [H]	456
C-F	[CH2]C(=O)NCC1CC1 + [F]	456
N-H	O=C(CF)[N]CC1CC1 + [H]	467